Conformers, calculated (isolated molecules, atoms numbered as in the SMILES, hydrogens last, from a machine-learned potential, ±0.1 kcal/mol):

OC/C=C/C1CCC1:

conformer: shape, ΔE (kcal/mol)
1: H9-O1-C2-C3 54°; O1-C2-C3-C4 -120°; C3-C4-C5-C6 128°, 0.00
2: H9-O1-C2-C3 -54°; O1-C2-C3-C4 119°; C3-C4-C5-C6 132°, 1.01
3: H9-O1-C2-C3 55°; O1-C2-C3-C4 -119°; C3-C4-C5-C6 -53°, 1.93
4: H9-O1-C2-C3 -170°; O1-C2-C3-C4 -124°; C3-C4-C5-C6 -55°, 3.21

C[Si](C)(C)C[P@@H]N:

1: C1-Si2-C5-P6 178°; Si2-C5-P6-N7 -173°; C5-P6-N7-H20 65°, 0.00
2: C1-Si2-C5-P6 -59°; Si2-C5-P6-N7 -169°; C5-P6-N7-H20 34°, 0.03
3: C1-Si2-C5-P6 46°; Si2-C5-P6-N7 -73°; C5-P6-N7-H20 68°, 0.48
4: C1-Si2-C5-P6 -59°; Si2-C5-P6-N7 82°; C5-P6-N7-H20 66°, 0.61
5: C1-Si2-C5-P6 67°; Si2-C5-P6-N7 85°; C5-P6-N7-H20 -100°, 0.80

COc1ccnc(C(C)C)c1:

1: C1-O2-C3-C4 0°; N6-C7-C8-C9 62°, 0.00
2: C1-O2-C3-C4 -180°; N6-C7-C8-C9 61°, 0.05
3: C1-O2-C3-C4 -179°; N6-C7-C8-C9 -118°, 0.81
4: C1-O2-C3-C4 0°; N6-C7-C8-C9 118°, 0.95

O=[N+]([O-])C/C=N/CO:

1: O1-N2-C4-C5 134°; N2-C4-C5-N6 -128°; C5-N6-C7-O8 -2°; N6-C7-O8-H14 -82°, 0.00
2: O1-N2-C4-C5 -117°; N2-C4-C5-N6 129°; C5-N6-C7-O8 -1°; N6-C7-O8-H14 175°, 1.11
3: O1-N2-C4-C5 128°; N2-C4-C5-N6 -128°; C5-N6-C7-O8 127°; N6-C7-O8-H14 54°, 1.49

O=C(/C=C/CO)B(O)O:

1: O1-C2-C3-C4 179°; C3-C4-C5-O6 2°; C4-C5-O6-H14 66°; O1-C2-B7-O8 -179°; C2-B7-O8-H15 -180°; hydrogen bond O9-H···O1 2.14 Å, 0.00
2: O1-C2-C3-C4 180°; C3-C4-C5-O6 -126°; C4-C5-O6-H14 61°; O1-C2-B7-O8 180°; C2-B7-O8-H15 180°; hydrogen bond O9-H···O1 2.15 Å, 0.54
3: O1-C2-C3-C4 1°; C3-C4-C5-O6 0°; C4-C5-O6-H14 -179°; O1-C2-B7-O8 0°; C2-B7-O8-H15 0°; hydrogen bond O8-H···O1 2.23 Å, 1.36

CC(=O)C/C=C/C(=O)OCCC(=O)O:

1: C1-C2-C4-C5 -177°; C2-C4-C5-C6 -123°; C5-C6-C7-O8 6°; C6-C7-O9-C10 -179°; C7-O9-C10-C11 -78°, 0.00
2: C1-C2-C4-C5 177°; C2-C4-C5-C6 125°; C5-C6-C7-O8 -4°; C6-C7-O9-C10 180°; C7-O9-C10-C11 80°, 0.01
3: C1-C2-C4-C5 49°; C2-C4-C5-C6 116°; C5-C6-C7-O8 2°; C6-C7-O9-C10 -180°; C7-O9-C10-C11 82°, 0.12
4: C1-C2-C4-C5 -71°; C2-C4-C5-C6 -110°; C5-C6-C7-O8 0°; C6-C7-O9-C10 -179°; C7-O9-C10-C11 179°, 0.38
5: C1-C2-C4-C5 -85°; C2-C4-C5-C6 116°; C5-C6-C7-O8 -179°; C6-C7-O9-C10 180°; C7-O9-C10-C11 80°, 0.49